Computed conformers (gas phase, atoms numbered as in the SMILES, hydrogens last, from a machine-learned potential, ±0.4 kJ/mol)

**C=C(/C=N\O)c1cnc(OC)c(NC=O)c1**

| conformer | shape | ΔE (kJ/mol) |
| --- | --- | --- |
| 1 | C1-C2-C3-N4 -29°; C3-N4-O5-H20 -175°; C1-C2-C6-C7 147°; N8-C9-O10-C11 0°; C9-C12-N13-C14 -175° | 0.0 |
| 2 | C1-C2-C3-N4 14°; C3-N4-O5-H20 177°; C1-C2-C6-C7 42°; N8-C9-O10-C11 0°; C9-C12-N13-C14 176° | 0.6 |
| 3 | C1-C2-C3-N4 -149°; C3-N4-O5-H20 -179°; C1-C2-C6-C7 42°; N8-C9-O10-C11 -1°; C9-C12-N13-C14 -179° | 2.1 |

**C=C(/C=N/O)n1cc2c(O)ccc([Si](C)(C)CNC(C)=O)c2n1**

| conformer | shape | ΔE (kJ/mol) |
| --- | --- | --- |
| 1 | C1-C2-C3-N4 27°; C3-N4-O5-H27 -177°; C1-C2-N6-C7 31°; C8-C9-O10-H29 180°; C12-C13-Si14-C15 -1°; hydrogen bond N18-H···N23 2.12 Å | 0.0 |
| 2 | C1-C2-C3-N4 36°; C3-N4-O5-H27 -178°; C1-C2-N6-C7 -155°; C8-C9-O10-H29 180°; C12-C13-Si14-C15 -3°; hydrogen bond N18-H···N23 2.10 Å | 2.9 |
| 3 | C1-C2-C3-N4 26°; C3-N4-O5-H27 -178°; C1-C2-N6-C7 27°; C8-C9-O10-H29 -180°; C12-C13-Si14-C15 -1° | 6.2 |
| 4 | C1-C2-C3-N4 174°; C3-N4-O5-H27 179°; C1-C2-N6-C7 156°; C8-C9-O10-H29 180°; C12-C13-Si14-C15 -116° | 7.1 |
| 5 | C1-C2-C3-N4 -175°; C3-N4-O5-H27 -178°; C1-C2-N6-C7 -156°; C8-C9-O10-H29 -1°; C12-C13-Si14-C15 2° | 17.5 |

**C=C(/C=N/OC(=O)OCC)Sc1nnn[nH]1**

| conformer | shape | ΔE (kJ/mol) |
| --- | --- | --- |
| 1 | C1-C2-C3-N4 177°; C3-N4-O5-C6 -165°; N4-O5-C6-O7 6°; O5-C6-O8-C9 -176°; C6-O8-C9-C10 81°; hydrogen bond N16-H···N4 2.28 Å; hydrogen bond N16-H···O7 1.99 Å | 0.0 |
| 2 | C1-C2-C3-N4 -178°; C3-N4-O5-C6 164°; N4-O5-C6-O7 -6°; O5-C6-O8-C9 179°; C6-O8-C9-C10 82°; hydrogen bond N16-H···N4 2.27 Å; hydrogen bond N16-H···O7 1.99 Å | 0.3 |
| 3 | C1-C2-C3-N4 -177°; C3-N4-O5-C6 164°; N4-O5-C6-O7 -6°; O5-C6-O8-C9 177°; C6-O8-C9-C10 -178°; hydrogen bond N16-H···N4 2.27 Å; hydrogen bond N16-H···O7 1.99 Å | 0.3 |
| 4 | C1-C2-C3-N4 -180°; C3-N4-O5-C6 167°; N4-O5-C6-O7 175°; O5-C6-O8-C9 -179°; C6-O8-C9-C10 -177°; hydrogen bond N16-H···N4 2.17 Å | 8.5 |